Conformers, calculated (isolated molecules, atoms numbered as in the SMILES, hydrogens last, machine-learned potential, ±0.4 kJ/mol)

**C1C[C@@H]2CNCS[C@H]2S1**

conformer: shape, ΔE (kJ/mol)
1: C2 on C3 equatorial; S9 on C8 equatorial, 0.0
2: differs in other angles, 21.4
3: differs in other angles, 32.6

**C1C[C@@H]2CNS[C@H]2NCS1**

1: differs in other angles, 0.0
2: differs in other angles, 1.7
3: differs in other angles, 12.5
4: differs in other angles, 18.3
5: differs in other angles, 30.1

**C1C[C@@H]2CO[C@@H](Nc3nn[nH]n3)[C@H]2CCS1**

1: O5-C6-N7-C8 46°; C6-N7-C8-N9 35°, 0.0
2: O5-C6-N7-C8 47°; C6-N7-C8-N9 -151°, 1.2
3: O5-C6-N7-C8 -132°; C6-N7-C8-N9 155°, 3.6
4: O5-C6-N7-C8 -132°; C6-N7-C8-N9 -28°, 4.0
5: O5-C6-N7-C8 44°; C6-N7-C8-N9 -153°, 4.4

**C1C[C@@H]2CO[C@H](Nc3nn[nH]n3)[C@H]2CCS1**

1: O5-C6-N7-C8 -54°; C6-N7-C8-N9 -28°, 0.0
2: O5-C6-N7-C8 167°; C6-N7-C8-N9 23°, 0.7
3: O5-C6-N7-C8 167°; C6-N7-C8-N9 -160°, 0.9
4: O5-C6-N7-C8 -54°; C6-N7-C8-N9 159°, 1.0
5: O5-C6-N7-C8 -56°; C6-N7-C8-N9 162°, 1.8

**C1C[C@@H]2CO[C@H]3CC[C@@H](CNc4nnon4)C[C@@H]3[C@H]2CO1**

1: C8-C9-C10-N11 -177°; C9-C10-N11-C12 79°; C10-N11-C12-N13 168°; C4 on C3 equatorial; C18 on C19 equatorial; C2 on C3 equatorial; C7 on C6 equatorial; C17 on C18 equatorial; C20 on C19 equatorial; O5 on C6 equatorial; C10 on C9 axial; C19 on C18 equatorial, 0.0
2: C8-C9-C10-N11 -66°; C9-C10-N11-C12 -172°; C10-N11-C12-N13 -168°; C4 on C3 equatorial; C18 on C19 equatorial; C2 on C3 equatorial; C7 on C6 equatorial; C17 on C18 equatorial; C20 on C19 equatorial; O5 on C6 equatorial; C10 on C9 axial; C19 on C18 equatorial, 2.8
3: C8-C9-C10-N11 -172°; C9-C10-N11-C12 179°; C10-N11-C12-N13 168°; C4 on C3 equatorial; C18 on C19 equatorial; C2 on C3 equatorial; C7 on C6 equatorial; C17 on C18 equatorial; C20 on C19 equatorial; O5 on C6 equatorial; C10 on C9 axial; C19 on C18 equatorial, 3.1
4: C8-C9-C10-N11 -177°; C9-C10-N11-C12 64°; C10-N11-C12-N13 28°; C4 on C3 equatorial; C18 on C19 equatorial; C2 on C3 equatorial; C7 on C6 equatorial; C17 on C18 equatorial; C20 on C19 equatorial; O5 on C6 equatorial; C10 on C9 axial; C19 on C18 equatorial, 3.5
5: C8-C9-C10-N11 -62°; C9-C10-N11-C12 -161°; C10-N11-C12-N13 32°; C4 on C3 equatorial; C18 on C19 equatorial; C2 on C3 equatorial; C7 on C6 equatorial; C17 on C18 equatorial; C20 on C19 equatorial; O5 on C6 equatorial; C10 on C9 axial; C19 on C18 equatorial, 8.1

**C1C[C@@H]2CO[C@@H]3CCN[C@H]3[C@@H]2C1**

1: C2 on C3 axial; C7 on C6 equatorial; N9 on C10 equatorial; C12 on C11 equatorial, 0.0
2: differs in other angles, 12.5